## Calculated enthalpies of homolysis (isolated molecules, 298.15 K, some bonds left out, ±0.02 eV)

### CN(C)CC(=O)C=CO

bond,radicals formed,enthalpy of homolysis (eV)
C-O,[CH]=CC(=O)CN(C)C + [OH],5.207
C-H,CN(C)CC(=O)[C]=CO + [H],4.977
C-C,CN(C)C[C]=O + [CH]=CO,4.619
C-H,[CH2]N(C)CC(=O)C=CO + [H],4.126
O-H,CN(C)CC(=O)C=C[O] + [H],4.083
C-C,[CH2]N(C)C + O=[C]C=CO,3.448
C-N,[CH3] + C[N]CC(=O)C=CO,3.416
C-H,CN(C)[CH]C(=O)C=CO + [H],3.334
C-N,C[N]C + [CH2]C(=O)C=CO,3.170

### COC(=O)C(O)=CC(=O)CCC#N

bond,radicals formed,enthalpy of homolysis (eV)
C-C,[CH2]CC(=O)C=C(O)C(=O)OC + [C]#N,5.215
C-O,COC(=O)[C]=CC(=O)CCC#N + [OH],5.170
C-H,COC(=O)C(O)=[C]C(=O)CCC#N + [H],5.035
C-C,[CH]=C(O)C(=O)OC + N#CCC[C]=O,4.541
C-O,C[O] + N#CCCC(=O)C=C(O)[C]=O,4.411
C-H,[CH2]OC(=O)C(O)=CC(=O)CCC#N + [H],4.319
O-H,COC(=O)C([O])=CC(=O)CCC#N + [H],4.253
C-H,COC(=O)C(O)=CC(=O)C[CH]C#N + [H],4.051
C-H,COC(=O)C(O)=CC(=O)[CH]CC#N + [H],4.039
C-C,COC(=O)C(O)=C[C]=O + [CH2]CC#N,3.901
C-O,[CH3] + N#CCCC(=O)C=C(O)C([O])=O,3.894
C-C,[CH2]C(=O)C=C(O)C(=O)OC + [CH2]C#N,3.328

### COC(=O)C(O)=CC(=O)CP(C)C

bond,radicals formed,enthalpy of homolysis (eV)
C-O,COC(=O)[C]=CC(=O)CP(C)C + [OH],5.205
C-H,COC(=O)C(O)=[C]C(=O)CP(C)C + [H],5.054
C-C,[CH]=C(O)C(=O)OC + CP(C)C[C]=O,4.485
C-O,C[O] + CP(C)CC(=O)C=C(O)[C]=O,4.374
C-H,[CH2]OC(=O)C(O)=CC(=O)CP(C)C + [H],4.285
O-H,COC(=O)C([O])=CC(=O)CP(C)C + [H],4.236
C-H,[CH2]P(C)CC(=O)C=C(O)C(=O)OC + [H],4.220
C-O,[CH3] + CP(C)CC(=O)C=C(O)C([O])=O,3.837
C-H,COC(=O)C(O)=CC(=O)[CH]P(C)C + [H],3.784
C-C,COC(=O)C(O)=C[C]=O + [CH2]P(C)C,3.698
C-P,COC(=O)C(O)=CC(=O)C[P]C + [CH3],3.198
C-P,[CH2]C(=O)C=C(O)C(=O)OC + C[P]C,2.950